Tautomeric equilibria (calculated, gas phase, 298.15 K, ±0.4 kcal/mol)

tautomer A: tautomer B | ΔH (A to B) (kcal/mol) | ΔG (A to B) (kcal/mol)
- CC(=O)c1csc(F)n1: C=C(O)c1csc(F)n1 | 10.9 | 11.6